Computed geometry (isolated molecules, Å, at the energy minimum)

CC(C)C[C@@H](F)[Si](C)(C)C, C8H19FSi

Rotational constants (GHz): 1.743, 0.564, 0.545

29
C8H19FSi
H -0.048 -0.364 -1.524
H -0.138 -0.965 2.752
C 0.317 -0.438 -0.495
C 0.360 0.936 0.139
C -0.001 -1.884 2.182
H 1.683 3.064 1.223
H 1.067 -2.104 2.149
H -0.325 2.619 -1.952
H 0.495 -3.668 -0.522
Si -0.692 -1.735 0.456
C -0.547 -3.356 -0.452
C 1.224 1.965 -0.592
H -0.942 -3.274 -1.465
H 0.289 3.680 0.336
H 0.718 0.840 1.168
F 1.646 -0.926 -0.594
H -2.862 -1.023 -0.512
H -0.494 -2.690 2.728
C -2.471 -1.163 0.497
H 1.309 3.019 -2.479
H -2.577 -0.220 1.033
H 2.232 1.554 -0.673
H 1.919 3.994 -0.258
H -0.668 1.312 0.196
H -1.103 -4.143 0.061
H 0.722 1.369 -2.629
C 0.703 2.254 -1.994
C 1.286 3.250 0.225
H -3.101 -1.901 0.995

C[C@@H](F)B(O)O, C2H6BFO2

Rotational constants (GHz): 4.804, 2.932, 2.008

12
C2H6BFO2
H -0.818 -1.203 1.832
O 1.598 0.647 0.994
H -0.919 1.396 -0.167
H 0.150 -1.078 -1.603
O 0.067 -0.856 1.972
B 0.391 0.026 0.994
H -0.856 0.190 -2.317
F -1.808 -0.393 0.062
C -0.623 0.346 -0.182
H 2.138 0.385 1.743
C -0.107 -0.021 -1.556
H 0.789 0.560 -1.772

C[C@@H](F)C(C)(C)C, C6H13F

Rotational constants (GHz): 3.120, 2.244, 1.872

20
C6H13F
H 1.584 -0.186 -1.784
C -0.279 -0.186 1.137
H 1.685 1.643 0.651
H -1.842 -1.548 0.555
H -1.202 -1.803 2.179
H 0.111 2.405 0.409
H 1.167 2.107 -0.974
H -0.258 -2.309 0.776
C 0.192 0.330 -0.224
C 0.830 1.704 -0.019
H -1.463 -0.486 -1.390
H 2.062 -0.769 -0.187
H 0.777 -1.585 -1.085
H -0.954 0.558 1.569
F 0.824 -0.248 1.998
C -1.017 0.478 -1.146
H -1.785 1.106 -0.691
H -0.712 0.950 -2.080
C -0.934 -1.547 1.156
C 1.214 -0.615 -0.852